Vibrations of C#CCC1=CCC[C@@H]1c1ccc(F)cc1, C14H13F, calculated (isolated molecules, harmonic):

Harmonic vibrations (cm^-1): 35, 42, 67, 87, 121, 163, 199, 237, 270, 325, 329, 375, 407, 424, 430, 463, 546, 572, 617, 643, 647, 650, 706, 738, 778, 827, 833, 843, 849, 870, 918, 945, 951, 958, 965, 980, 993, 1029, 1034, 1069, 1110, 1156, 1176, 1188, 1223, 1232, 1242, 1264, 1269, 1284, 1310, 1320, 1326, 1336, 1366, 1391, 1450, 1469, 1490, 1507, 1551, 1643, 1658, 1703, 2179, 2998, 3023, 3026, 3056, 3056, 3081, 3112, 3171, 3178, 3203, 3214, 3215, 3465
Zero-point energy: 142.4 kcal/mol
Entropy at 298.15 K (vibrations below 60 cm^-1 counted as 60): 482.0 J/(mol K)
Rotational constants (GHz): 1.015, 0.344, 0.289